Vibrations of CS[C@@]1(NC(N)=O)C[C@@H](NO)CCC[C@@H]2CSCO[C@@H]21, C12H23N3O3S2 (computed, isolated molecules, harmonic)

Vibrational wavenumbers, cm⁻¹: 53, 59, 66, 76, 101, 117, 128, 142, 159, 171, 182, 189, 200, 230, 246, 263, 279, 287, 293, 326, 340, 352, 374, 381, 408, 432, 465, 485, 517, 528, 540, 563, 598, 605, 634, 654, 700, 715, 731, 741, 757, 785, 823, 847, 854, 875, 906, 911, 926, 948, 974, 981, 986, 996, 1004, 1020, 1022, 1045, 1074, 1093, 1104, 1119, 1132, 1142, 1162, 1176, 1189, 1216, 1227, 1240, 1263, 1273, 1284, 1304, 1306, 1325, 1343, 1348, 1350, 1355, 1372, 1382, 1390, 1405, 1415, 1423, 1436, 1450, 1474, 1479, 1486, 1489, 1491, 1496, 1498, 1503, 1505, 1519, 1628, 1780, 2979, 3016, 3021, 3028, 3035, 3041, 3045, 3047, 3053, 3072, 3090, 3097, 3104, 3109, 3136, 3140, 3142, 3149, 3451, 3517, 3523, 3673, 3828
Zero-point energy: 962.6 kJ/mol
Entropy at 298.15 K (vibrations below 60 cm^-1 counted as 60): 610.0 J/(mol K)
Rotational constants (GHz): 0.309, 0.277, 0.225